Computed acidities (gas phase, 298.15 K, ±0.03 eV):

**C#CCCC(=NCP(C)C)OC**

ion formed: atom | deprotonation enthalpy (eV)
[C-]#CCCC(=NCP(C)C)OC: C | 16.115

**CCCCc1cccc(S)c1**

CCCCc1cccc([S-])c1: S | 14.725

**C[Si](C)(C)C1C=CCCC1CC(=O)O**

C[Si](C)(C)C1C=CCCC1CC(=O)[O-]: O | 14.825
C[Si](C)(C)C1C=CCCC1[CH-]C(=O)O: C | 15.690

**COC(=O)N1CCOC(O)C1**

COC(=O)N1CCOC([O-])C1: O | 15.462

**C#CC(NC(=O)c1ccccc1)c1ccccc1**

C#CC([N-]C(=O)c1ccccc1)c1ccccc1: N | 14.923
[C-]#CC(NC(=O)c1ccccc1)c1ccccc1: C | 15.819

**NC(=O)CC(=O)c1cccc(CO)c1**

NC(=O)[CH-]C(=O)c1cccc(CO)c1: C | 14.489
[NH-]C(=O)CC(=O)c1cccc(CO)c1: N | 15.193
NC(=O)CC(=O)c1cccc(C[O-])c1: O | 15.589

**CC(C)CNC(=O)OCc1ccccc1**

CC(C)C[N-]C(=O)OCc1ccccc1: N | 15.482

**O=[N+]([O-])C(S)C1CCC1**

O=[N+]([O-])C([S-])C1CCC1: S | 14.517
O=[N+]([O-])[C-](S)C1CCC1: C | 15.002

**NC(=O)c1cccc2ccc(C=O)cc12**

[NH-]C(=O)c1cccc2ccc(C=O)cc12: N | 15.013

**O=C(Cc1ccco1)SCC1CC1**

O=C([CH-]c1ccco1)SCC1CC1: C | 14.896

**NC(=O)c1cccc(C=CCC(F)(F)F)c1**

[NH-]C(=O)c1cccc(C=CCC(F)(F)F)c1: N | 15.172